**Enthalpies of isomers, calculated (isolated molecules, 298.15 K, ±0.2 kcal/mol)**

C10H18OS:

isomer	ΔH relative to the lowest isomer listed (kcal/mol)
CCO[C@H]1CC[C@H]2CSC[C@H]2C1	1.0
CCO[C@H]1CC[C@H]2CSC[C@@H]2C1	1.0
CCO[C@H]1CC[C@@H]2CSC[C@@H]2C1	0.7
CCO[C@H]1CC[C@@H]2CSC[C@H]2C1	0.0

C7H11F2NO:

isomer	ΔH relative to the lowest isomer listed (kcal/mol)
O=C[C@H]1CNCC[C@@H]1C(F)F	0.5
O=C[C@H]1CNCC[C@H]1C(F)F	0.0